Conformers, computed (gas phase, atoms numbered as in the SMILES, hydrogens last, ±0.1 kcal/mol)

**CC[C@@H](Cl)COc1ccccc1**

conformer: shape | ΔE (kcal/mol)
1: C1-C2-C3-Cl4 65°; C2-C3-C5-O6 64°; C3-C5-O6-C7 -178°; C5-O6-C7-C8 -1° | 0.00
2: C1-C2-C3-Cl4 -66°; C2-C3-C5-O6 57°; C3-C5-O6-C7 -179°; C5-O6-C7-C8 179° | 0.31
3: C1-C2-C3-Cl4 66°; C2-C3-C5-O6 63°; C3-C5-O6-C7 79°; C5-O6-C7-C8 3° | 0.43
4: C1-C2-C3-Cl4 62°; C2-C3-C5-O6 171°; C3-C5-O6-C7 180°; C5-O6-C7-C8 180° | 1.14

**CC[C@@H](Cl)Cc1ccc(C(F)(F)F)cc1**

1: C1-C2-C3-Cl4 63°; C2-C3-C5-C6 65°; C3-C5-C6-C7 74°; C8-C9-C10-F11 31° | 0.00
2: C1-C2-C3-Cl4 63°; C2-C3-C5-C6 66°; C3-C5-C6-C7 73°; C8-C9-C10-F11 -154° | 0.00
3: C1-C2-C3-Cl4 62°; C2-C3-C5-C6 173°; C3-C5-C6-C7 99°; C8-C9-C10-F11 91° | 0.16
4: C1-C2-C3-Cl4 -64°; C2-C3-C5-C6 62°; C3-C5-C6-C7 72°; C8-C9-C10-F11 -153° | 0.44
5: C1-C2-C3-Cl4 -66°; C2-C3-C5-C6 170°; C3-C5-C6-C7 -79°; C8-C9-C10-F11 -112° | 0.76

**CC[C@@H](Cl)Cc1ccco1**

1: C1-C2-C3-Cl4 64°; C2-C3-C5-C6 64°; C3-C5-C6-C7 -116° | 0.00
2: C1-C2-C3-Cl4 -65°; C2-C3-C5-C6 59°; C3-C5-C6-C7 -116° | 0.29
3: C1-C2-C3-Cl4 62°; C2-C3-C5-C6 176°; C3-C5-C6-C7 116° | 0.46
4: C1-C2-C3-Cl4 64°; C2-C3-C5-C6 -54°; C3-C5-C6-C7 -89° | 0.82
5: C1-C2-C3-Cl4 -66°; C2-C3-C5-C6 171°; C3-C5-C6-C7 116° | 1.02

**CC[C@@H](Cl)Cc1ccncc1**

1: C1-C2-C3-Cl4 63°; C2-C3-C5-C6 66°; C3-C5-C6-C7 73° | 0.00
2: C1-C2-C3-Cl4 62°; C2-C3-C5-C6 172°; C3-C5-C6-C7 98° | 0.28
3: C1-C2-C3-Cl4 -64°; C2-C3-C5-C6 62°; C3-C5-C6-C7 71° | 0.43
4: C1-C2-C3-Cl4 64°; C2-C3-C5-C6 -55°; C3-C5-C6-C7 93° | 0.59
5: C1-C2-C3-Cl4 170°; C2-C3-C5-C6 172°; C3-C5-C6-C7 100° | 0.87

**CC[C@@H](Cl)SC**

1: C1-C2-C3-Cl4 62°; C2-C3-S5-C6 174° | 0.00
2: C1-C2-C3-Cl4 -66°; C2-C3-S5-C6 171° | 0.25
3: C1-C2-C3-Cl4 170°; C2-C3-S5-C6 174° | 0.31
4: C1-C2-C3-Cl4 176°; C2-C3-S5-C6 -57° | 0.65
5: C1-C2-C3-Cl4 64°; C2-C3-S5-C6 -59° | 0.78

**CC[C@@H](Cl)[Si](C)(C)C**

1: C1-C2-C3-Cl4 63°; C2-C3-Si5-C6 -60° | 0.00
2: C1-C2-C3-Cl4 -68°; C2-C3-Si5-C6 -77° | 0.90